Enthalpies of isomers (computed, isolated molecules, 298.15 K, ±1 kJ/mol)

C6H7FO2

isomer,enthalpy above the lowest of these (kJ/mol)
C=C[C@@H]1C[C@H](F)C(=O)O1,0.3
C=C[C@@H]1C[C@@H](F)C(=O)O1,0.0

C11H18N2O5

isomer,enthalpy above the lowest of these (kJ/mol)
CCO[C@@]12COO[C@H]1C[C@@](C=O)(NC(C)=O)CN2,32.6
CCO[C@@]12COO[C@H]1C[C@](C=O)(NC(C)=O)CN2,28.5
CCO[C@@]12COO[C@@H]1C[C@](C=O)(NC(C)=O)CN2,0.6
CCO[C@@]12COO[C@@H]1C[C@@](C=O)(NC(C)=O)CN2,0.0

C5H10O5

isomer,enthalpy above the lowest of these (kJ/mol)
COC[C@@H](O)[C@@H](O)C(=O)O,0.1
COC[C@@H](O)[C@H](O)C(=O)O,0.0

C13H20BNO4

isomer,enthalpy above the lowest of these (kJ/mol)
CN[C@@H]1[C@@H](Cc2ccccc2)O[C@@H](C)[C@]1(O)B(O)O,29.7
CN[C@@H]1[C@H](Cc2ccccc2)O[C@@H](C)[C@@]1(O)B(O)O,26.4
CN[C@@H]1[C@@H](Cc2ccccc2)O[C@H](C)[C@]1(O)B(O)O,10.4
CN[C@@H]1[C@@H](Cc2ccccc2)O[C@@H](C)[C@@]1(O)B(O)O,0.0